**Electron affinities of radicals (calculated, isolated molecules, 298.15 K, ±2 kJ/mol)**

radical: anion | electron affinity (kJ/mol)
COC(=O)[CH]CCCCOC(C)=O: COC(=O)[CH-]CCCCOC(C)=O | 178
[CH2]C(=O)OCCCCCC(=O)OC: [CH2-]C(=O)OCCCCCC(=O)OC | 178
COC(=O)[CH]CCCCS: COC(=O)[CH-]CCCCS | 181
COC(=O)CCCCC[S]: COC(=O)CCCCC[S-] | 203